**Deprotonation enthalpies of O=CCOC(=S)CC1CO1 (calculated, gas phase, 298.15 K, ±0.5 kcal/mol)**

| ion formed | atom | deprotonation enthalpy (kcal/mol) |
| --- | --- | --- |
| O=C[CH-]OC(=S)CC1CO1 | C | 345.5 |